Computed conformers (gas phase, atoms numbered as in the SMILES, hydrogens last, ±0.1 kcal/mol)

**C1C[C@@H]2CC[C@@H]3CCOC[C@@H]3CS[C@@H]2N1**

{"conformer": "1", "shape": "C5 on C6 equatorial; C12 on C11 axial", "energy_above_the_lowest_kcal_per_mol": 0.00}
{"conformer": "2", "shape": "C5 on C6 axial; C12 on C11 equatorial", "energy_above_the_lowest_kcal_per_mol": 3.54}
{"conformer": "3", "shape": "differs in other angles", "energy_above_the_lowest_kcal_per_mol": 6.66}
{"conformer": "4", "shape": "differs in other angles", "energy_above_the_lowest_kcal_per_mol": 7.85}

**C1C[C@@H]2CC[C@@H]3CCOC[C@@H]3CS[C@H]2N1**

{"conformer": "1", "shape": "C5 on C6 equatorial; C12 on C11 axial", "energy_above_the_lowest_kcal_per_mol": 0.00}
{"conformer": "2", "shape": "differs in other angles", "energy_above_the_lowest_kcal_per_mol": 1.82}
{"conformer": "3", "shape": "differs in other angles", "energy_above_the_lowest_kcal_per_mol": 3.66}
{"conformer": "4", "shape": "differs in other angles", "energy_above_the_lowest_kcal_per_mol": 5.50}
{"conformer": "5", "shape": "C5 on C6 axial; C12 on C11 equatorial", "energy_above_the_lowest_kcal_per_mol": 7.10}